Computed vibrations (gas phase, harmonic):

NCC(=O)OC[C@H]1CC[C@@H]1OCC=O, C9H15NO4

Frequencies (harmonic, cm-1): 32, 37, 49, 83, 88, 95, 143, 149, 171, 222, 234, 241, 305, 322, 373, 405, 455, 500, 506, 579, 620, 679, 721, 777, 804, 834, 839, 866, 917, 932, 937, 942, 955, 1036, 1056, 1066, 1106, 1126, 1148, 1156, 1178, 1198, 1204, 1221, 1251, 1262, 1265, 1280, 1293, 1313, 1325, 1358, 1363, 1390, 1400, 1405, 1412, 1427, 1464, 1467, 1486, 1498, 1510, 1690, 1787, 1795, 2917, 2982, 3035, 3062, 3063, 3066, 3068, 3069, 3097, 3106, 3127, 3128, 3142, 3510, 3590
Zero-point energy: 6.615 eV
Entropy at 298.15 K (vibrations below 60 cm^-1 counted as 60): 512.0 J/(mol K)
Rotational constants (GHz): 0.765, 0.630, 0.406

CC(C)CC[S@](C)=O, C6H14OS

Frequencies (harmonic, cm-1): 35, 52, 101, 182, 211, 230, 241, 262, 293, 347, 378, 388, 416, 520, 651, 703, 765, 870, 905, 931, 946, 969, 973, 985, 1044, 1097, 1121, 1145, 1199, 1216, 1259, 1310, 1334, 1345, 1380, 1402, 1408, 1423, 1448, 1457, 1475, 1483, 1496, 1502, 1512, 1519, 3019, 3025, 3026, 3033, 3041, 3042, 3081, 3097, 3102, 3105, 3112, 3116, 3146, 3158
Zero-point energy: 5.271 eV
Entropy at 298.15 K (vibrations below 60 cm^-1 counted as 60): 420.5 J/(mol K)
Rotational constants (GHz): 3.302, 0.889, 0.808

CC(=O)NCC(=O)[C@H](C)O, C6H11NO3

Frequencies (harmonic, cm-1): 26, 45, 57, 78, 103, 176, 216, 252, 261, 317, 368, 407, 436, 466, 488, 562, 629, 644, 694, 813, 939, 945, 993, 1011, 1052, 1062, 1097, 1126, 1192, 1209, 1253, 1269, 1293, 1360, 1386, 1410, 1416, 1438, 1480, 1486, 1497, 1501, 1511, 1549, 1741, 1765, 2974, 3030, 3050, 3060, 3067, 3132, 3143, 3145, 3154, 3636, 3736
Zero-point energy: 4.721 eV
Entropy at 298.15 K (vibrations below 60 cm^-1 counted as 60): 451.7 J/(mol K)
Rotational constants (GHz): 3.265, 0.582, 0.508

C[C@H]([C@H](C)c1nc(S(C)(=O)=O)c(C=O)cc1O)[C@@H](CO)N(C)C, C15H24N2O5S

Frequencies (harmonic, cm-1): 23, 25, 60, 62, 82, 106, 110, 115, 139, 144, 149, 159, 182, 213, 221, 226, 230, 236, 241, 245, 264, 277, 281, 290, 307, 312, 324, 343, 361, 382, 395, 404, 421, 440, 450, 494, 506, 509, 518, 540, 603, 613, 655, 673, 708, 754, 769, 794, 808, 832, 851, 925, 941, 968, 974, 978, 979, 1002, 1005, 1016, 1041, 1060, 1065, 1076, 1085, 1108, 1114, 1126, 1154, 1170, 1176, 1194, 1197, 1212, 1238, 1259, 1274, 1282, 1301, 1308, 1325, 1335, 1350, 1360, 1369, 1380, 1389, 1395, 1408, 1414, 1423, 1437, 1449, 1452, 1459, 1468, 1470, 1479, 1493, 1496, 1499, 1503, 1512, 1515, 1522, 1527, 1531, 1539, 1599, 1648, 1774, 2891, 2926, 2960, 2989, 3009, 3036, 3040, 3042, 3043, 3061, 3066, 3098, 3103, 3107, 3113, 3117, 3130, 3141, 3147, 3165, 3169, 3180, 3196, 3844
Zero-point energy: 10.611 eV
Entropy at 298.15 K (vibrations below 60 cm^-1 counted as 60): 679.6 J/(mol K)
Rotational constants (GHz): 0.417, 0.160, 0.147

C[C@H]([C@@H](C)c1nc(S(C)(=O)=O)c(C=O)cc1O)[C@H](CO)N(C)C, C15H24N2O5S

Frequencies (harmonic, cm-1): 18, 21, 37, 46, 71, 94, 108, 126, 138, 142, 158, 174, 184, 216, 218, 222, 233, 240, 249, 260, 265, 276, 284, 290, 302, 307, 323, 326, 355, 374, 393, 407, 445, 450, 465, 478, 497, 519, 530, 545, 561, 631, 664, 675, 701, 759, 777, 793, 799, 822, 859, 906, 924, 943, 947, 974, 975, 978, 996, 1012, 1048, 1060, 1072, 1080, 1092, 1099, 1124, 1134, 1145, 1163, 1169, 1174, 1199, 1205, 1226, 1237, 1257, 1284, 1300, 1308, 1346, 1351, 1362, 1363, 1374, 1387, 1394, 1400, 1406, 1420, 1420, 1425, 1430, 1450, 1451, 1458, 1467, 1477, 1489, 1495, 1496, 1504, 1508, 1515, 1519, 1520, 1527, 1535, 1600, 1645, 1747, 2996, 3004, 3019, 3036, 3039, 3040, 3046, 3048, 3060, 3068, 3075, 3084, 3097, 3103, 3107, 3121, 3123, 3135, 3140, 3144, 3172, 3198, 3208, 3847
Zero-point energy: 10.616 eV
Entropy at 298.15 K (vibrations below 60 cm^-1 counted as 60): 681.0 J/(mol K)
Rotational constants (GHz): 0.371, 0.160, 0.137

C[C@@H]([C@H](CO)N(C)C)[C@H](C)c1nc(S(C)(=O)=O)c(C=O)cc1O, C15H24N2O5S

Frequencies (harmonic, cm-1): 9, 21, 26, 40, 61, 69, 94, 100, 107, 124, 158, 165, 197, 203, 208, 212, 216, 220, 227, 250, 259, 265, 282, 289, 295, 306, 318, 341, 354, 372, 382, 419, 440, 447, 454, 487, 497, 521, 528, 533, 550, 564, 611, 632, 672, 690, 758, 776, 792, 803, 823, 865, 924, 934, 968, 974, 976, 982, 1009, 1022, 1034, 1066, 1074, 1082, 1091, 1105, 1121, 1139, 1145, 1165, 1172, 1186, 1196, 1208, 1211, 1228, 1268, 1291, 1301, 1307, 1313, 1318, 1351, 1354, 1364, 1367, 1383, 1393, 1410, 1416, 1423, 1426, 1445, 1449, 1449, 1451, 1458, 1474, 1488, 1491, 1500, 1503, 1507, 1511, 1512, 1519, 1525, 1530, 1614, 1635, 1745, 2952, 2964, 3022, 3027, 3041, 3042, 3044, 3066, 3068, 3071, 3074, 3082, 3086, 3112, 3116, 3122, 3128, 3133, 3134, 3173, 3176, 3196, 3728, 3828
Zero-point energy: 10.596 eV
Entropy at 298.15 K (vibrations below 60 cm^-1 counted as 60): 698.2 J/(mol K)
Rotational constants (GHz): 0.405, 0.134, 0.113